**Calculated effects of one substituent (isolated molecules, 298.15 K, ±2 kJ/mol)**

Bond dissociation enthalpy

| substituent | molecule | product | bond dissociation enthalpy (kJ/mol) |
| --- | --- | --- | --- |
| dimethylamino | CCOc1cccc(N(C)C)c1 | CCOc1[c]c(N(C)C)ccc1 + [H] | 466 |
| hydroxy | CCOc1cccc(O)c1 | CCOc1[c]c(O)ccc1 + [H] | 477 |
| tert-butyl | CCOc1cccc(C(C)(C)C)c1 | CCOc1[c]c(C(C)(C)C)ccc1 + [H] | 466 |
| acetyl | CCOc1cccc(C(C)=O)c1 | CCOc1[c]c(C(C)=O)ccc1 + [H] | 471 |
| methyl | CCOc1cccc(C)c1 | CCOc1[c]c(C)ccc1 + [H] | 471 |
| ethynyl | C#Cc1cccc(OCC)c1 | C#Cc1[c]c(OCC)ccc1 + [H] | 476 |
| hydroxymethyl | CCOc1cccc(CO)c1 | CCOc1[c]c(CO)ccc1 + [H] | 474 |
| mercapto | CCOc1cccc(S)c1 | CCOc1[c]c(S)ccc1 + [H] | 472 |
| methylthio | CCOc1cccc(SC)c1 | CCOc1[c]c(SC)ccc1 + [H] | 474 |
| trifluoromethyl | CCOc1cccc(C(F)(F)F)c1 | CCOc1[c]c(C(F)(F)F)ccc1 + [H] | 477 |
| bromo | CCOc1cccc(Br)c1 | CCOc1[c]c(Br)ccc1 + [H] | 476 |
| methoxycarbonyl | CCOc1cccc(C(=O)OC)c1 | CCOc1[c]c(C(=O)OC)ccc1 + [H] | 476 |
| methoxy | CCOc1cccc(OC)c1 | CCOc1[c]c(OC)ccc1 + [H] | 473 |
| isopropyl | CCOc1cccc(C(C)C)c1 | CCOc1[c]c(C(C)C)ccc1 + [H] | 468 |
| fluoro | CCOc1cccc(F)c1 | CCOc1[c]c(F)ccc1 + [H] | 483 |
| ethyl | CCOc1cccc(CC)c1 | CCOc1[c]c(CC)ccc1 + [H] | 470 |
| aminomethyl | CCOc1cccc(CN)c1 | CCOc1[c]c(CN)ccc1 + [H] | 471 |
| carbamoyl | CCOc1cccc(C(N)=O)c1 | CCOc1[c]c(C(N)=O)ccc1 + [H] | 468 |
| acetoxy | CCOc1cccc(OC(C)=O)c1 | CCOc1[c]c(OC(C)=O)ccc1 + [H] | 472 |
| phenyl | CCOc1cccc(-c2ccccc2)c1 | CCOc1[c]c(-c2ccccc2)ccc1 + [H] | 470 |
| methylsulfonyl | CCOc1cccc(S(C)(=O)=O)c1 | CCOc1[c]c(S(C)(=O)=O)ccc1 + [H] | 479 |
| amino | CCOc1cccc(N)c1 | CCOc1[c]c(N)ccc1 + [H] | 475 |
| vinyl | C=Cc1cccc(OCC)c1 | C=Cc1[c]c(OCC)ccc1 + [H] | 469 |
| chloro | CCOc1cccc(Cl)c1 | CCOc1[c]c(Cl)ccc1 + [H] | 479 |
| formyl | CCOc1cccc(C=O)c1 | CCOc1[c]c(C=O)ccc1 + [H] | 478 |
| nitro | CCOc1cccc([N+](=O)[O-])c1 | CCOc1[c]c([N+](=O)[O-])ccc1 + [H] | 483 |
| carboxy | CCOc1cccc(C(=O)O)c1 | CCOc1[c]c(C(=O)O)ccc1 + [H] | 477 |
| cyclopropyl | CCOc1cccc(C2CC2)c1 | CCOc1[c]c(C2CC2)ccc1 + [H] | 469 |
| cyano | CCOc1cccc(C#N)c1 | CCOc1[c]c(C#N)ccc1 + [H] | 479 |
| H | CCOc1ccccc1 | CCOc1[c]cccc1 + [H] | 471 |
| benzyl | CCOc1cccc(Cc2ccccc2)c1 | CCOc1[c]c(Cc2ccccc2)ccc1 + [H] | 472 |

| substituent | molecule | product | bond dissociation enthalpy (kJ/mol) |
| --- | --- | --- | --- |
| H | O=CCc1ccccc1 | O=CCc1cc[c]cc1 + [H] | 473 |
| tert-butyl | CC(C)(C)C(C=O)c1ccccc1 | CC(C)(C)C(C=O)c1cc[c]cc1 + [H] | 473 |
| isopropenyl | C=C(C)C(C=O)c1ccccc1 | C=C(C)C(C=O)c1cc[c]cc1 + [H] | 473 |
| aminomethyl | NCC(C=O)c1ccccc1 | NCC(C=O)c1cc[c]cc1 + [H] | 473 |
| 4-methylphenyl | Cc1ccc(C(C=O)c2ccccc2)cc1 | Cc1ccc(C(C=O)c2cc[c]cc2)cc1 + [H] | 473 |
| trifluoromethyl | O=CC(c1ccccc1)C(F)(F)F | O=CC(c1cc[c]cc1)C(F)(F)F + [H] | 473 |

Deprotonation enthalpy

| substituent | molecule | product | deprotonation enthalpy (kJ/mol) |
| --- | --- | --- | --- |
| 4-fluorophenyl | NC(O)(Cc1ccc(F)cc1)C1CC1 | NC([O-])(Cc1ccc(F)cc1)C1CC1 | 1501 |
| methyl | CCC(N)(O)C1CC1 | CCC(N)([O-])C1CC1 | 1531 |
| 4-(trifluoromethyl)phenyl | NC(O)(Cc1ccc(C(F)(F)F)cc1)C1CC1 | NC([O-])(Cc1ccc(C(F)(F)F)cc1)C1CC1 | 1486 |
| H | CC(N)(O)C1CC1 | CC(N)([O-])C1CC1 | 1536 |
| propynyl | CC#CCC(N)(O)C1CC1 | CC#CCC(N)([O-])C1CC1 | 1526 |
| silyl | NC(O)(C[SiH3])C1CC1 | NC([O-])(C[SiH3])C1CC1 | 1510 |
| isopropenyl | C=C(C)CC(N)(O)C1CC1 | C=C(C)CC(N)([O-])C1CC1 | 1518 |